Isomers of C5H5F2NO4 (calculated, gas phase, 298.15 K, machine-learned potential, ±0.9 kJ/mol)

isomer,enthalpy above the lowest of these (kJ/mol)
O=C(/C=C/C(F)F)OC[N+](=O)[O-],0.0
O=C(/C=C\C(F)F)OC[N+](=O)[O-],6.6